Heats of reaction, calculated (isolated molecules, 298.15 K, ±0.02 eV)

| reaction | ΔH (eV) |
| --- | --- |
| COC1CCSN1 + chlorine (ClCl) -> COC1NSCC1Cl + hydrogen chloride (Cl) | -1.320 |
| COC1CCSN1 + chlorine (ClCl) -> COC1CC(Cl)SN1 + hydrogen chloride (Cl) | -1.243 |